Conformers of CC(C)(C)[C@H]1CCC[C@H](CN)C1 (computed, gas phase, atoms numbered as in the SMILES, hydrogens last, machine-learned potential, ±0.4 kJ/mol):

conformer: shape, ΔE (kJ/mol)
1: C1-C2-C5-C6 57°; C8-C9-C10-N11 176°; C9-C10-N11-H32 178°; C2 on C5 equatorial; C10 on C9 axial, 0.0
2: C1-C2-C5-C6 57°; C8-C9-C10-N11 63°; C9-C10-N11-H32 -176°; C2 on C5 equatorial; C10 on C9 axial, 0.3
3: C1-C2-C5-C6 60°; C8-C9-C10-N11 -66°; C9-C10-N11-H32 -171°; C2 on C5 equatorial; C10 on C9 axial, 12.5
4: C1-C2-C5-C6 49°; C8-C9-C10-N11 171°; C9-C10-N11-H32 -67°, 13.5
5: C1-C2-C5-C6 67°; C8-C9-C10-N11 179°; C9-C10-N11-H32 60°, 15.2